Computed proton affinities (isolated molecules, 298.15 K, machine-learned potential, ±0.5 kcal/mol)

OC(Cc1ccco1)C(O)C(F)(F)F:

| ion formed | atom | proton affinity (kcal/mol) |
| --- | --- | --- |
| OC(C([OH2+])Cc1ccco1)C(F)(F)F | O | 196.5 |
| OC(Cc1ccco1)C([OH2+])C(F)(F)F | O | 191.2 |

Cc1nnc(C=CO)c(N)c1SC1CC1CO:

| ion formed | atom | proton affinity (kcal/mol) |
| --- | --- | --- |
| Cc1[nH+]nc(C=CO)c(N)c1SC1CC1CO | N | 237.8 |
| Cc1n[nH+]c(C=CO)c(N)c1SC1CC1CO | N | 236.8 |
| Cc1nnc(C=CO)c([NH3+])c1SC1CC1CO | N | 211.0 |
| Cc1nnc(C=CO)c(N)c1[SH+]C1CC1CO | S | 197.4 |

NCC=CCF:

| ion formed | atom | proton affinity (kcal/mol) |
| --- | --- | --- |
| [NH3+]CC=CCF | N | 217.5 |

CC(C)CC1CN1:

| ion formed | atom | proton affinity (kcal/mol) |
| --- | --- | --- |
| CC(C)CC1C[NH2+]1 | N | 223.5 |

CSC1CCCCN1:

| ion formed | atom | proton affinity (kcal/mol) |
| --- | --- | --- |
| CSC1CCCC[NH2+]1 | N | 227.3 |

CPc1ccc(C)cc1:

| ion formed | atom | proton affinity (kcal/mol) |
| --- | --- | --- |
| C[PH2+]c1ccc(C)cc1 | P | 222.6 |

C=CNC(C=C)C(N)=O:

| ion formed | atom | proton affinity (kcal/mol) |
| --- | --- | --- |
| C=C[NH2+]C(C=C)C(N)=O | N | 219.1 |
| C=CNC(C=C)C(N)=[OH+] | O | 214.8 |

COCC=C=O:

| ion formed | atom | proton affinity (kcal/mol) |
| --- | --- | --- |
| C[OH+]CC=C=O | O | 193.1 |
| COCC=C=[OH+] | O | 165.9 |

C=CC(=O)CC(C)C:

| ion formed | atom | proton affinity (kcal/mol) |
| --- | --- | --- |
| C=CC(=[OH+])CC(C)C | O | 202.9 |

COC(=O)c1cnccc1C:

| ion formed | atom | proton affinity (kcal/mol) |
| --- | --- | --- |
| COC(=O)c1c[nH+]ccc1C | N | 224.3 |
| COC(=[OH+])c1cnccc1C | O | 199.3 |
| C[OH+]C(=O)c1cnccc1C | O | 180.1 |

CC=CC(=O)N=[N+]=[N-]:

| ion formed | atom | proton affinity (kcal/mol) |
| --- | --- | --- |
| CC=CC(=[OH+])N=[N+]=[N-] | O | 200.1 |